Conformers of O=C(O[C@@H]1NC[C@@H]2NCC[C@H]21)[C@@H]1C[C@H]2SCNC[C@H]2N1, calculated (isolated molecules, atoms numbered as in the SMILES, hydrogens last, from a machine-learned potential, ±0.1 kcal/mol)

conformer	shape	relative energy (kcal/mol)
1	O1-C2-O3-C4 5°; C2-O3-C4-N5 -170°; O1-C2-C12-C13 33°; C13 on C14 equatorial; N20 on C19 axial	0.00
2	O1-C2-O3-C4 0°; C2-O3-C4-N5 -166°; O1-C2-C12-C13 -74°; C13 on C14 equatorial; N20 on C19 axial	0.02
3	O1-C2-O3-C4 -2°; C2-O3-C4-N5 -71°; O1-C2-C12-C13 117°	2.26
4	O1-C2-O3-C4 8°; C2-O3-C4-N5 55°; O1-C2-C12-C13 28°; C13 on C14 equatorial; N20 on C19 axial	2.72
5	O1-C2-O3-C4 0°; C2-O3-C4-N5 -165°; O1-C2-C12-C13 126°	4.45